Computed enthalpies of isomers (gas phase, 298.15 K)

C4H6F3NO (±0.4 kcal/mol)

isomer	ΔH relative to the lowest isomer listed (kcal/mol)
OC[C@H]1N[C@@H]1C(F)(F)F	18.4
NC[C@H](C=O)C(F)(F)F	0.2
CC(=N)COC(F)(F)F	0.0

C17H24N2S (±0.3 kcal/mol)

isomer	ΔH relative to the lowest isomer listed (kcal/mol)
S[C@H]1C[C@H]2CCCC[C@@]2(Nc2ccncc2)[C@@H]2CC[C@@H]12	8.3
S[C@H]1C[C@H]2CCCC[C@]2(Nc2ccncc2)[C@@H]2CC[C@H]12	0.0
S[C@H]1C[C@H]2CCCC[C@]2(Nc2ccncc2)[C@@H]2CC[C@@H]12	9.4
S[C@H]1C[C@H]2CCCC[C@]2(Nc2ccncc2)[C@H]2CC[C@@H]12	6.1

C8H14S (±0.19 kcal/mol)

isomer	ΔH relative to the lowest isomer listed (kcal/mol)
C=CC[C@H]1CC[C@@H]1SC	0.0
C=CC[C@H]1CC[C@H]1SC	0.8

C15H15NO (±0.3 kcal/mol)

isomer	ΔH relative to the lowest isomer listed (kcal/mol)
OCCc1ccccc1/C=N\c1ccccc1	5.5
OCCc1ccccc1/C=N/c1ccccc1	0.0

C4H11NO2Si (±0.4 kcal/mol)

isomer	ΔH relative to the lowest isomer listed (kcal/mol)
CC(C)C[SiH2][N+](=O)[O-]	64.9
NC(=O)C[SiH2]CCO	0.0
CC(C)[SiH2]C[N+](=O)[O-]	76.0
CN(C)C[SiH2]C(=O)O	23.1

C10H9NO (±0.2 kcal/mol)

isomer	ΔH relative to the lowest isomer listed (kcal/mol)
C[C@H]1O[C@H]1c1ccc(C#N)cc1	0.8
C[C@H]1O[C@@H]1c1ccc(C#N)cc1	0.0